Computed conformers (isolated molecules, atoms numbered as in the SMILES, hydrogens last, ±0.4 kJ/mol):

**O=C(O)N(Br)[N+](=O)[O-]**

{"conformer": "1", "shape": "O1-C2-O3-H9 -180°; O1-C2-N4-Br5 2°; C2-N4-N6-O7 3°; hydrogen bond O3-H···O7 1.65 Å", "delta_e_kj_per_mol": 0.00}
{"conformer": "2", "shape": "O1-C2-O3-H9 -1°; O1-C2-N4-Br5 -29°; C2-N4-N6-O7 121°", "delta_e_kj_per_mol": 14.48}

9
O=C(O)N(Br)[N+](=O)[O-] conformer 1, 0.00 kJ/mol
O -1.73 -1.48 0.40
C -1.15 -0.47 0.16
O -1.69 0.70 -0.06
N 0.31 -0.51 0.12
Br 1.12 -2.14 0.38
N 1.16 0.56 -0.18
O 0.63 1.65 -0.38
O 2.34 0.34 -0.21
H -0.99 1.35 -0.23

9
O=C(O)N(Br)[N+](=O)[O-] conformer 2, 14.48 kJ/mol
O -1.30 1.55 -0.72
C -0.63 0.80 -0.07
O -0.76 0.59 1.24
N 0.44 0.06 -0.63
Br 0.21 -0.35 -2.42
N 1.02 -1.03 0.17
O 0.98 -2.13 -0.31
O 1.52 -0.66 1.20
H -1.48 1.16 1.53

**C=CCCc1cccc(-c2ccccc2)c1**

{"conformer": "1", "shape": "C1-C2-C3-C4 116°; C2-C3-C4-C5 62°; C3-C4-C5-C6 80°; C8-C9-C10-C11 -142°", "delta_e_kj_per_mol": 0.00}
{"conformer": "2", "shape": "C1-C2-C3-C4 118°; C2-C3-C4-C5 62°; C3-C4-C5-C6 75°; C8-C9-C10-C11 -39°", "delta_e_kj_per_mol": 0.32}
{"conformer": "3", "shape": "C1-C2-C3-C4 -118°; C2-C3-C4-C5 -178°; C3-C4-C5-C6 -95°; C8-C9-C10-C11 141°", "delta_e_kj_per_mol": 0.41}
{"conformer": "4", "shape": "C1-C2-C3-C4 -117°; C2-C3-C4-C5 -178°; C3-C4-C5-C6 93°; C8-C9-C10-C11 -141°", "delta_e_kj_per_mol": 0.49}
{"conformer": "5", "shape": "C1-C2-C3-C4 116°; C2-C3-C4-C5 -63°; C3-C4-C5-C6 108°; C8-C9-C10-C11 -141°", "delta_e_kj_per_mol": 1.23}

**OB(O)c1cccc(O)c1**

{"conformer": "1", "shape": "H11-O1-B2-O3 0°; O1-B2-O3-H12 180°; O1-B2-C4-C5 179°; C7-C8-O9-H16 180°", "delta_e_kj_per_mol": 0.00}
{"conformer": "2", "shape": "H11-O1-B2-O3 0°; O1-B2-O3-H12 180°; O1-B2-C4-C5 0°; C7-C8-O9-H16 0°", "delta_e_kj_per_mol": 2.40}
{"conformer": "3", "shape": "H11-O1-B2-O3 180°; O1-B2-O3-H12 0°; O1-B2-C4-C5 0°; C7-C8-O9-H16 0°", "delta_e_kj_per_mol": 2.88}

17
OB(O)c1cccc(O)c1 conformer 1, 0.00 kJ/mol
O -1.67 -2.25 0.87
B -0.85 -1.31 1.42
O -0.69 -1.34 2.78
C -0.16 -0.28 0.48
C 0.67 0.74 0.95
C 1.26 1.64 0.08
C 1.04 1.54 -1.29
C 0.22 0.53 -1.78
O 0.03 0.48 -3.13
C -0.38 -0.37 -0.90
H -2.04 -2.84 1.53
H -0.10 -0.66 3.11
H 0.86 0.85 2.01
H 1.90 2.43 0.46
H 1.49 2.24 -1.98
H -0.55 -0.26 -3.33
H -1.02 -1.15 -1.29

17
OB(O)c1cccc(O)c1 conformer 2, 2.40 kJ/mol
O -0.13 3.10 0.57
B -0.56 1.88 1.00
O -1.36 1.84 2.11
C -0.09 0.61 0.21
C 0.72 0.76 -0.92
C 1.14 -0.35 -1.64
C 0.75 -1.63 -1.25
C -0.06 -1.79 -0.13
O -0.48 -3.01 0.31
C -0.48 -0.67 0.59
H -0.48 3.81 1.12
H -1.63 0.96 2.36
H 1.03 1.75 -1.22
H 1.77 -0.23 -2.51
H 1.07 -2.50 -1.81
H -0.12 -3.69 -0.27
H -1.10 -0.85 1.46

17
OB(O)c1cccc(O)c1 conformer 3, 2.88 kJ/mol
O -3.06 -0.22 0.97
B -2.07 0.57 0.46
O -2.37 1.87 0.20
C -0.61 0.07 0.16
C -0.21 -1.25 0.40
C 1.08 -1.66 0.12
C 2.01 -0.75 -0.39
C 1.62 0.56 -0.64
O 2.48 1.49 -1.14
C 0.32 0.97 -0.36
H -2.78 -1.12 1.14
H -3.28 2.08 0.42
H -0.91 -1.97 0.80
H 1.39 -2.68 0.31
H 3.02 -1.07 -0.61
H 3.33 1.08 -1.29
H 0.04 2.00 -0.55

**C#CN(NC1CCN(/C=N/C2CCCCCC2)CC1)C(N)=O**

{"conformer": "1", "shape": "C2-N3-N4-C5 -90°; N3-N4-C5-C6 -56°; C7-N8-C9-N10 -9°; C9-N10-C11-C12 -114°; C2-N3-C20-N21 10°; hydrogen bond N4-H···O22 2.17 Å", "delta_e_kj_per_mol": 0.00}
{"conformer": "2", "shape": "C2-N3-N4-C5 88°; N3-N4-C5-C6 -57°; C7-N8-C9-N10 -9°; C9-N10-C11-C12 -116°; C2-N3-C20-N21 172°", "delta_e_kj_per_mol": 4.11}
{"conformer": "3", "shape": "C2-N3-N4-C5 58°; N3-N4-C5-C6 -175°; C7-N8-C9-N10 -11°; C9-N10-C11-C12 80°; C2-N3-C20-N21 -175°", "delta_e_kj_per_mol": 5.30}
{"conformer": "4", "shape": "C2-N3-N4-C5 -109°; N3-N4-C5-C6 -169°; C7-N8-C9-N10 155°; C9-N10-C11-C12 83°; C2-N3-C20-N21 10°", "delta_e_kj_per_mol": 7.79}
{"conformer": "5", "shape": "C2-N3-N4-C5 87°; N3-N4-C5-C6 66°; C7-N8-C9-N10 153°; C9-N10-C11-C12 -113°; C2-N3-C20-N21 -9°", "delta_e_kj_per_mol": 15.47}